Enthalpies of isomers, computed (isolated molecules, 298.15 K, ±1.4 kJ/mol):

C3H5N3S

{"isomer": "Nc1c[nH]c(S)n1", "relative_enthalpy_kj_per_mol": 0.0}
{"isomer": "Nc1cc(S)[nH]n1", "relative_enthalpy_kj_per_mol": 41.4}
{"isomer": "Nc1cc(S)n[nH]1", "relative_enthalpy_kj_per_mol": 51.4}

C4H7N3

{"isomer": "CCc1nc[nH]n1", "relative_enthalpy_kj_per_mol": 0.0}
{"isomer": "Cc1cnn(C)n1", "relative_enthalpy_kj_per_mol": 64.0}
{"isomer": "C/N=N/CCC#N", "relative_enthalpy_kj_per_mol": 145.4}
{"isomer": "[N-]=[N+]=NCC1CC1", "relative_enthalpy_kj_per_mol": 246.5}